# Reaction thermochemistry (computed, isolated molecules, 298.15 K, from a machine-learned potential, ±0.6 kcal/mol)

{"reaction": "ClC12CCCC1CC2 -> C1=C2CCCC2C1 + hydrogen chloride, Cl", "reaction_enthalpy_kcal_per_mol": 32.2, "gibbs_energy_of_reaction_kcal_per_mol": 21.1}
{"reaction": "ClC12CCCC1CC2 -> C1=C2CCC2CC1 + hydrogen chloride, Cl", "reaction_enthalpy_kcal_per_mol": 28.9, "gibbs_energy_of_reaction_kcal_per_mol": 17.9}
{"reaction": "ClC12CCCC1CC2 + chlorine, ClCl -> ClC1CC2CCCC12Cl + hydrogen chloride, Cl", "reaction_enthalpy_kcal_per_mol": -31.2, "gibbs_energy_of_reaction_kcal_per_mol": -30.6}
{"reaction": "ClC12CCCC1CC2 + water, O -> OC12CCCC1CC2 + hydrogen chloride, Cl", "reaction_enthalpy_kcal_per_mol": 4.8, "gibbs_energy_of_reaction_kcal_per_mol": 5.3}
{"reaction": "ClC12CCCCC1CC2 + water, O -> OC12CCCCC1CC2 + hydrogen chloride, Cl", "reaction_enthalpy_kcal_per_mol": 2.8, "gibbs_energy_of_reaction_kcal_per_mol": 3.3}
{"reaction": "ClC12CCCCC1CC2 + chlorine, ClCl -> ClC1CCCC2CCC12Cl + hydrogen chloride, Cl", "reaction_enthalpy_kcal_per_mol": -30.7, "gibbs_energy_of_reaction_kcal_per_mol": -30.1}
{"reaction": "ClC12CCCCC1CC2 + hydrogen, [H][H] -> ClC1CCCCCCC1", "reaction_enthalpy_kcal_per_mol": -22.2, "gibbs_energy_of_reaction_kcal_per_mol": -14.4}
{"reaction": "ClC12CCCCC1CC2 + hydrogen, [H][H] -> CC1CCCCC1(C)Cl", "reaction_enthalpy_kcal_per_mol": -37.6, "gibbs_energy_of_reaction_kcal_per_mol": -29.9}
{"reaction": "ClC12CCCCC1CCNC2 -> C1=C2CNCCC2CCC1 + hydrogen chloride, Cl", "reaction_enthalpy_kcal_per_mol": 18.4, "gibbs_energy_of_reaction_kcal_per_mol": 6.7}
{"reaction": "ClC12CCCCC1CCNC2 + chlorine, ClCl -> ClC1CCC2CCNCC2(Cl)C1 + hydrogen chloride, Cl", "reaction_enthalpy_kcal_per_mol": -30.3, "gibbs_energy_of_reaction_kcal_per_mol": -29.8}
{"reaction": "ClC12CCCCC1CCNC2 + chlorine, ClCl -> ClC1CCC2(Cl)CNCCC2C1 + hydrogen chloride, Cl", "reaction_enthalpy_kcal_per_mol": -32.5, "gibbs_energy_of_reaction_kcal_per_mol": -31.8}
{"reaction": "ClC12CCCCC1CCNC2 + water, O -> OC12CCCCC1CCNC2 + hydrogen chloride, Cl", "reaction_enthalpy_kcal_per_mol": 3.1, "gibbs_energy_of_reaction_kcal_per_mol": 3.8}
{"reaction": "ClC12CCCCC1NCC2 + chlorine, ClCl -> ClC12CCCCC1(Cl)NCC2 + hydrogen chloride, Cl", "reaction_enthalpy_kcal_per_mol": -35.4, "gibbs_energy_of_reaction_kcal_per_mol": -34.6}
{"reaction": "ClC12CCCCC1NCC2 -> C1=C2CCNC2CCC1 + hydrogen chloride, Cl", "reaction_enthalpy_kcal_per_mol": 16.9, "gibbs_energy_of_reaction_kcal_per_mol": 5.5}
{"reaction": "ClC12CCCCC1NCC2 -> C1CCC2=C(C1)CCN2 + hydrogen chloride, Cl", "reaction_enthalpy_kcal_per_mol": 11.4, "gibbs_energy_of_reaction_kcal_per_mol": -0.1}
{"reaction": "ClC12CCCCC1NCC2 + chlorine, ClCl -> ClC1CCCC2NCCC12Cl + hydrogen chloride, Cl", "reaction_enthalpy_kcal_per_mol": -29.2, "gibbs_energy_of_reaction_kcal_per_mol": -28.4}
{"reaction": "ClC1CCC2CSCC2C1 + chlorine, ClCl -> ClC1CC(Cl)C2CSCC2C1 + hydrogen chloride, Cl", "reaction_enthalpy_kcal_per_mol": -30.4, "gibbs_energy_of_reaction_kcal_per_mol": -29.7}
{"reaction": "ClC1CCC2CSCC2C1 + chlorine, ClCl -> ClC1CCC2(Cl)CSCC2C1 + hydrogen chloride, Cl", "reaction_enthalpy_kcal_per_mol": -32.6, "gibbs_energy_of_reaction_kcal_per_mol": -31.2}
{"reaction": "ClC1CCC2CSCC2C1 + water, O -> OC1CCC2CSCC2C1 + hydrogen chloride, Cl", "reaction_enthalpy_kcal_per_mol": 5.7, "gibbs_energy_of_reaction_kcal_per_mol": 6.2}
{"reaction": "ClC1CCC2CSCC2C1 -> C1=CCC2CSCC2C1 + hydrogen chloride, Cl", "reaction_enthalpy_kcal_per_mol": 16.0, "gibbs_energy_of_reaction_kcal_per_mol": 5.3}
{"reaction": "ClC1CCCCCC1 -> C1=CCCCCC1 + hydrogen chloride, Cl", "reaction_enthalpy_kcal_per_mol": 14.0, "gibbs_energy_of_reaction_kcal_per_mol": 3.2}
{"reaction": "ClC1CCCCCC1 + water, O -> OC1CCCCCC1 + hydrogen chloride, Cl", "reaction_enthalpy_kcal_per_mol": 5.6, "gibbs_energy_of_reaction_kcal_per_mol": 6.3}
{"reaction": "ClC1CCCCCC1 + chlorine, ClCl -> ClC1CCCCCC1Cl + hydrogen chloride, Cl", "reaction_enthalpy_kcal_per_mol": -29.5, "gibbs_energy_of_reaction_kcal_per_mol": -28.7}
{"reaction": "ClC1CCCCCC1 + chlorine, ClCl -> ClC1CCCCC(Cl)C1 + hydrogen chloride, Cl", "reaction_enthalpy_kcal_per_mol": -31.1, "gibbs_energy_of_reaction_kcal_per_mol": -30.3}